Isomers (calculated, isolated molecules, 298.15 K, ±0.8 kJ/mol)

C9H19N:

isomer	relative enthalpy (kJ/mol)
CC(C)C/N=C\C(C)(C)C	31
CC(C)C/N=C/C(C)(C)C	0

C8H14OS:

isomer	relative enthalpy (kJ/mol)
C1CO[C@H]2CCSC[C@H]2C1	14
C1CO[C@H]2CCSC[C@@H]2C1	0